Enthalpies of homolysis, calculated (isolated molecules, 298.15 K, from a machine-learned potential, ±2 kJ/mol)

Cc1ccnc(Cc2cscc2S(N)(=O)=O)c1

bond: radicals formed, enthalpy of homolysis (kJ/mol)
N-S: Cc1ccnc(Cc2cscc2[S](=O)=O)c1 + [NH2], 337
C-H: Cc1ccnc([CH]c2cscc2S(N)(=O)=O)c1 + [H], 376
C-H: [CH2]c1ccnc(Cc2cscc2S(N)(=O)=O)c1 + [H], 380
C-S: Cc1ccnc(Cc2[c]csc2)c1 + N[S](=O)=O, 388
C-C: Cc1c[c]ncc1 + [CH2]c1cscc1S(N)(=O)=O, 390
C-C: [CH2]c1cc(C)ccn1 + NS(=O)(=O)c1[c]csc1, 427
C-C: [CH3] + NS(=O)(=O)c1cscc1Cc1c[c]ccn1, 435
N-H: Cc1ccnc(Cc2cscc2S([NH])(=O)=O)c1 + [H], 448
C-H: Cc1c[c]nc(Cc2cscc2S(N)(=O)=O)c1 + [H], 452
C-H: Cc1[c]c(Cc2cscc2S(N)(=O)=O)ncc1 + [H], 474
C-H: Cc1[c]cnc(Cc2cscc2S(N)(=O)=O)c1 + [H], 477
C-H: Cc1ccnc(Cc2[c]scc2S(N)(=O)=O)c1 + [H], 492
C-H: Cc1ccnc(Cc2cs[c]c2S(N)(=O)=O)c1 + [H], 501

NC1CCC(Cl)CC1F

C-Cl: NC1CC[CH]CC1F + [Cl], 355
C-N: [NH2] + FC1[CH]CCC(Cl)C1, 367
C-H: N[C]1CCC(Cl)CC1F + [H], 382
C-H: NC1CC[C](Cl)CC1F + [H], 403
C-H: NC1C[CH]C(Cl)CC1F + [H], 412
C-H: NC1CCC(Cl)C[C]1F + [H], 416
C-H: NC1CCC(Cl)[CH]C1F + [H], 416
C-H: NC1[CH]CC(Cl)CC1F + [H], 418
N-H: [NH]C1CCC(Cl)CC1F + [H], 423
C-F: NC1[CH]CC(Cl)CC1 + [F], 483